## Computed geometry and vibrations of C[C@H](CCC(=O)[C@@H]1CCCNCC1)C(=O)c1ncncc1C(N)=O, C17H24N4O3 (isolated molecules, Å, at the energy minimum)

Vibrational wavenumbers, cm⁻¹: 15, 33, 44, 56, 69, 80, 90, 102, 125, 130, 137, 158, 168, 182, 206, 214, 229, 240, 275, 293, 312, 314, 326, 336, 341, 352, 386, 409, 448, 481, 503, 509, 528, 538, 553, 570, 608, 647, 655, 676, 705, 728, 746, 753, 764, 798, 812, 831, 844, 854, 891, 902, 935, 952, 956, 961, 974, 999, 1012, 1034, 1041, 1066, 1069, 1080, 1083, 1103, 1114, 1130, 1137, 1141, 1176, 1191, 1191, 1198, 1227, 1230, 1235, 1247, 1272, 1274, 1287, 1302, 1319, 1335, 1338, 1359, 1371, 1375, 1385, 1393, 1395, 1399, 1404, 1407, 1416, 1417, 1441, 1450, 1468, 1480, 1483, 1487, 1490, 1497, 1500, 1505, 1508, 1517, 1587, 1609, 1653, 1747, 1757, 1760, 3005, 3020, 3020, 3024, 3031, 3032, 3038, 3046, 3048, 3062, 3077, 3078, 3080, 3081, 3083, 3087, 3099, 3125, 3134, 3183, 3188, 3520, 3538, 3684
Zero-point energy: 254.6 kcal/mol
Entropy at 298.15 K (vibrations below 60 cm^-1 counted as 60): 664.4 J/(mol K)
Rotational constants (GHz): 0.344, 0.199, 0.161

48
C[C@H](CCC(=O)[C@@H]1CCCNCC1)C(=O)c1ncncc1C(N)=O C17H24N4O3
H 1.464 4.788 1.232
H -1.876 1.930 -0.949
O -4.021 2.305 1.332
H -3.351 2.824 -1.011
H 3.175 2.558 0.415
C -0.748 1.207 1.758
C 0.751 0.440 -0.810
C 1.595 -1.661 -1.813
H -1.251 -3.994 -2.483
N -0.937 -3.884 -1.528
C 2.125 2.295 0.282
O -0.797 3.478 1.168
C 0.513 -4.001 -1.489
N -2.794 2.111 -0.573
H 0.009 -1.592 3.216
C 1.770 4.083 2.002
O -0.009 1.291 -1.234
H -2.569 -2.693 -1.150
H 2.847 4.168 2.146
H 1.734 1.954 2.364
C -0.943 -1.323 -1.463
C 2.048 0.832 -0.136
H -0.980 -1.271 -2.554
C 1.281 -3.037 -2.402
C -3.037 1.903 0.742
N -0.003 0.289 2.386
H 2.495 -1.731 -1.200
H 1.734 2.925 -0.519
H 1.833 -0.981 -2.636
H -1.367 -2.707 0.119
H 1.275 4.367 2.928
C 0.469 -1.042 -0.957
H 0.836 -3.885 -0.451
C -2.600 -0.261 1.855
C -0.093 2.538 1.465
H 2.842 0.618 -0.858
C -2.085 0.966 1.440
H 0.759 -5.024 -1.777
H 2.228 -3.497 -2.695
N -1.872 -1.181 2.486
H 0.555 -1.458 0.054
H 2.219 0.165 0.711
H -1.606 -0.536 -1.101
H -3.640 -0.497 1.669
C -1.494 -2.664 -0.967
H 0.704 -2.923 -3.323
C -0.601 -0.854 2.711
C 1.412 2.659 1.597